Effects of one substituent (computed, gas phase, 298.15 K, ±0.5 kcal/mol):

Bond dissociation enthalpy:

| substituent | molecule | product | bond dissociation enthalpy (kcal/mol) |
| --- | --- | --- | --- |
| bromo | CC(=O)OC(C)CBr | C[C](CBr)OC(C)=O + [H] | 95.0 |
| nitro | CC(=O)OC(C)C[N+](=O)[O-] | C[C](C[N+](=O)[O-])OC(C)=O + [H] | 97.7 |
| mercapto | CC(=O)OC(C)CS | C[C](CS)OC(C)=O + [H] | 98.1 |
| hydroxy | CC(=O)OC(C)CO | C[C](CO)OC(C)=O + [H] | 98.3 |
| trifluoromethyl | CC(=O)OC(C)CC(F)(F)F | C[C](CC(F)(F)F)OC(C)=O + [H] | 98.3 |
| fluoro | CC(=O)OC(C)CF | C[C](CF)OC(C)=O + [H] | 99.0 |
| 4-cyanophenyl | CC(=O)OC(C)Cc1ccc(C#N)cc1 | C[C](Cc1ccc(C#N)cc1)OC(C)=O + [H] | 99.1 |
| 4-nitrophenyl | CC(=O)OC(C)Cc1ccc([N+](=O)[O-])cc1 | C[C](Cc1ccc([N+](=O)[O-])cc1)OC(C)=O + [H] | 99.1 |
| 4-pyridyl | CC(=O)OC(C)Cc1ccncc1 | C[C](Cc1ccncc1)OC(C)=O + [H] | 99.2 |
| 4-methylphenyl | CC(=O)OC(C)Cc1ccc(C)cc1 | C[C](Cc1ccc(C)cc1)OC(C)=O + [H] | 99.3 |
| ethyl | CCCC(C)OC(C)=O | CCC[C](C)OC(C)=O + [H] | 99.3 |
| H | CC(=O)OC(C)C | C[C](C)OC(C)=O + [H] | 99.3 |
| phenoxy | CC(=O)OC(C)COc1ccccc1 | C[C](COc1ccccc1)OC(C)=O + [H] | 99.4 |
| benzyl | CC(=O)OC(C)CCc1ccccc1 | C[C](CCc1ccccc1)OC(C)=O + [H] | 99.6 |
| dimethylamino | CC(=O)OC(C)CN(C)C | C[C](CN(C)C)OC(C)=O + [H] | 99.6 |
| vinyl | C=CCC(C)OC(C)=O | C=CC[C](C)OC(C)=O + [H] | 99.7 |
| fluoromethyl | CC(=O)OC(C)CCF | C[C](CCF)OC(C)=O + [H] | 99.7 |
| isopropenyl | C=C(C)CC(C)OC(C)=O | C=C(C)C[C](C)OC(C)=O + [H] | 99.8 |
| amino | CC(=O)OC(C)CN | C[C](CN)OC(C)=O + [H] | 99.9 |
| cyano | CC(=O)OC(C)CC#N | C[C](CC#N)OC(C)=O + [H] | 100.0 |
| ethynyl | C#CCC(C)OC(C)=O | C#CC[C](C)OC(C)=O + [H] | 100.0 |
| propynyl | CC#CCC(C)OC(C)=O | CC#CC[C](C)OC(C)=O + [H] | 100.2 |

| substituent | molecule | product | bond dissociation enthalpy (kcal/mol) |
| --- | --- | --- | --- |
| bromo | OCC#CCBr | O[CH]C#CCBr + [H] | 82.5 |
| acetoxy | CC(=O)OCC#CCO | CC(=O)OCC#C[CH]O + [H] | 82.9 |
| hydroxy | OCC#CCO | O[CH]C#CCO + [H] | 82.9 |
| chloro | OCC#CCCl | O[CH]C#CCCl + [H] | 82.9 |
| fluoro | OCC#CCF | O[CH]C#CCF + [H] | 83.1 |
| methoxy | COCC#CCO | COCC#C[CH]O + [H] | 83.1 |
| methylthio | CSCC#CCO | CSCC#C[CH]O + [H] | 83.1 |
| nitro | O=[N+]([O-])CC#CCO | O=[N+]([O-])CC#C[CH]O + [H] | 83.2 |
| methylsulfonyl | CS(=O)(=O)CC#CCO | CS(=O)(=O)CC#C[CH]O + [H] | 83.2 |
| mercapto | OCC#CCS | O[CH]C#CCS + [H] | 83.3 |
| amino | NCC#CCO | NCC#C[CH]O + [H] | 83.3 |
| tert-butyl | CC(C)(C)CC#CCO | CC(C)(C)CC#C[CH]O + [H] | 83.5 |
| isopropyl | CC(C)CC#CCO | CC(C)CC#C[CH]O + [H] | 83.5 |
| formyl | O=CCC#CCO | O=CCC#C[CH]O + [H] | 83.5 |
| acetyl | CC(=O)CC#CCO | CC(=O)CC#C[CH]O + [H] | 83.5 |
| ethyl | CCCC#CCO | CCCC#C[CH]O + [H] | 83.6 |
| benzyl | OCC#CCCc1ccccc1 | O[CH]C#CCCc1ccccc1 + [H] | 83.6 |
| methyl | CCC#CCO | CCC#C[CH]O + [H] | 83.6 |
| vinyl | C=CCC#CCO | C=CCC#C[CH]O + [H] | 83.6 |
| phenyl | OCC#CCc1ccccc1 | O[CH]C#CCc1ccccc1 + [H] | 83.6 |
| methoxycarbonyl | COC(=O)CC#CCO | COC(=O)CC#C[CH]O + [H] | 83.7 |
| aminomethyl | NCCC#CCO | NCCC#C[CH]O + [H] | 83.7 |
| H | CC#CCO | CC#C[CH]O + [H] | 83.7 |
| acetamido | CC(=O)NCC#CCO | CC(=O)NCC#C[CH]O + [H] | 83.7 |
| dimethylamino | CN(C)CC#CCO | CN(C)CC#C[CH]O + [H] | 83.7 |
| carboxy | O=C(O)CC#CCO | O=C(O)CC#C[CH]O + [H] | 83.7 |
| carbamoyl | NC(=O)CC#CCO | NC(=O)CC#C[CH]O + [H] | 83.7 |
| hydroxymethyl | OCC#CCCO | O[CH]C#CCCO + [H] | 83.8 |
| trifluoromethyl | OCC#CCC(F)(F)F | O[CH]C#CCC(F)(F)F + [H] | 83.8 |
| ethynyl | C#CCC#CCO | C#CCC#C[CH]O + [H] | 83.8 |
| cyclopropyl | OCC#CCC1CC1 | O[CH]C#CCC1CC1 + [H] | 83.9 |
| cyano | N#CCC#CCO | N#CCC#C[CH]O + [H] | 83.9 |

Proton affinity:

| substituent | molecule | product | proton affinity (kcal/mol) |
| --- | --- | --- | --- |
| nitro | NCC(=O)OC[N+](=O)[O-] | [NH3+]CC(=O)OC[N+](=O)[O-] | 208.7 |
| cyano | N#CCOC(=O)CN | N#CCOC(=O)C[NH3+] | 209.2 |
| trifluoromethyl | NCC(=O)OCC(F)(F)F | [NH3+]CC(=O)OCC(F)(F)F | 210.8 |
| fluoro | NCC(=O)OCF | [NH3+]CC(=O)OCF | 211.5 |
| hydroxy | NCC(=O)OCO | [NH3+]CC(=O)OCO | 213.7 |
| mercapto | NCC(=O)OCS | [NH3+]CC(=O)OCS | 214.4 |
| ethynyl | C#CCOC(=O)CN | C#CCOC(=O)C[NH3+] | 215.5 |
| H | COC(=O)CN | COC(=O)C[NH3+] | 216.0 |
| formyl | NCC(=O)OCC=O | [NH3+]CC(=O)OCC=O | 216.6 |
| methylsulfonyl | CS(=O)(=O)COC(=O)CN | CS(=O)(=O)COC(=O)C[NH3+] | 216.9 |
| methylthio | CSCOC(=O)CN | CSCOC(=O)C[NH3+] | 217.2 |
| methoxy | COCOC(=O)CN | COCOC(=O)C[NH3+] | 217.5 |
| carboxy | NCC(=O)OCC(=O)O | [NH3+]CC(=O)OCC(=O)O | 217.6 |
| methyl | CCOC(=O)CN | CCOC(=O)C[NH3+] | 217.6 |
| ethyl | CCCOC(=O)CN | CCCOC(=O)C[NH3+] | 217.7 |
| vinyl | C=CCOC(=O)CN | C=CCOC(=O)C[NH3+] | 217.7 |
| hydroxymethyl | NCC(=O)OCCO | [NH3+]CC(=O)OCCO | 218.2 |
| tert-butyl | CC(C)(C)COC(=O)CN | CC(C)(C)COC(=O)C[NH3+] | 218.2 |
| isopropyl | CC(C)COC(=O)CN | CC(C)COC(=O)C[NH3+] | 218.3 |
| cyclopropyl | NCC(=O)OCC1CC1 | [NH3+]CC(=O)OCC1CC1 | 218.7 |
| amino | NCOC(=O)CN | NCOC(=O)C[NH3+] | 218.8 |
| phenyl | NCC(=O)OCc1ccccc1 | [NH3+]CC(=O)OCc1ccccc1 | 218.8 |
| acetoxy | CC(=O)OCOC(=O)CN | CC(=O)OCOC(=O)C[NH3+] | 219.8 |
| methoxycarbonyl | COC(=O)COC(=O)CN | COC(=O)COC(=O)C[NH3+] | 220.4 |
| acetyl | CC(=O)COC(=O)CN | CC(=O)COC(=O)C[NH3+] | 221.3 |
| aminomethyl | NCCOC(=O)CN | NCCOC(=O)C[NH3+] | 223.4 |
| carbamoyl | NCC(=O)OCC(N)=O | NC(=O)COC(=O)C[NH3+] | 224.0 |
| benzyl | NCC(=O)OCCc1ccccc1 | [NH3+]CC(=O)OCCc1ccccc1 | 224.1 |
| acetamido | CC(=O)NCOC(=O)CN | CC(=O)NCOC(=O)C[NH3+] | 224.7 |